## Electron affinities of radicals (calculated, gas phase, 298.15 K, machine-learned potential, ±0.5 kcal/mol)

radical	anion	electron affinity (kcal/mol)
[CH2]C(=O)CC(=S)OCC=O	[CH2-]C(=O)CC(=S)OCC=O	58.3
CC(=O)[CH]C(=S)OCC=O	CC(=O)[CH-]C(=S)OCC=O	72.2
CC(=O)CC(=S)O[CH]C=O	CC(=O)CC(=S)O[CH-]C=O	59.6
[O]CC(CO)c1ccc([N+](=O)[O-])cc1	O=[N+]([O-])c1ccc(C(C[O-])CO)cc1	73.5